# Tautomers, calculated (gas phase, 298.15 K, ±1.9 kJ/mol)

tautomer A: tautomer B, ΔH (A to B) (kJ/mol), ΔG (A to B) (kJ/mol)
O=[N+]([O-])C1CCCC(F)C1: [O-][N+](O)=C1CCCC(F)C1, 52.1, 51.2